Reaction enthalpies from bond strengths, calculated (gas phase, 298.15 K, bond dissociation enthalpies in kJ/mol, from a machine-learned potential, ±3 kJ/mol):

CC(C)(C)c1nc2ccc(F)cc2[nH]1 + Cl -> Fc1ccc2nc(Cl)[nH]c2c1 + CC(C)C: ΔH 59.1 kJ/mol
  broken: C-C in CC(C)(C)c1nc2ccc(F)cc2[nH]1 445.6, Cl-H in Cl 431.1
  formed: C-Cl in Fc1ccc2nc(Cl)[nH]c2c1 412.7, C-H in CC(C)C 404.9